# Geometry, calculated (gas phase, Å, at the energy minimum)

24
C11H10ClNO
C 2.551 -2.172 1.552
H -3.308 0.774 0.054
C 1.976 -2.022 0.351
H -0.390 -1.812 -2.881
H 0.892 1.631 -0.051
H 0.933 -2.687 -2.078
C -1.031 -0.097 -1.073
Cl 1.694 -0.779 -3.219
C -0.360 2.889 1.162
C 0.161 -0.983 -1.003
H -3.561 2.686 1.634
C 0.494 -1.714 -2.261
N -1.569 3.190 1.639
C -2.588 2.424 1.240
H 2.168 -1.656 2.421
H 3.412 -2.810 1.688
H 0.494 -0.615 1.033
H 2.385 -2.540 -0.506
C -2.451 1.351 0.369
H 0.451 3.530 1.481
O -1.892 -0.282 -1.913
C -0.110 1.822 0.305
C 0.829 -1.157 0.156
C -1.181 1.030 -0.099
SMILES: C=C/C=C(\CCl)C(=O)c1ccncc1

27
C10H14N2O
N 0.232 3.548 -1.319
C 1.239 2.678 -1.463
C -2.373 1.334 0.267
C 1.191 -2.442 0.389
H 3.311 -2.340 0.080
C 2.608 -2.772 0.789
C 1.158 1.344 -1.096
H 2.004 0.686 -1.224
C -1.078 1.758 -0.371
H -3.331 -0.401 0.728
O 1.063 -1.030 0.365
H 2.752 -3.851 0.811
H -1.538 -1.804 0.992
C -0.890 3.077 -0.781
H -3.211 1.770 -0.278
C -0.025 0.863 -0.542
C -0.172 -0.586 -0.155
C -1.323 -0.749 0.830
H 0.961 -2.844 -0.604
H -2.402 1.734 1.292
H 2.149 3.072 -1.895
H -1.698 3.791 -0.666
H 2.825 -2.373 1.777
H -1.023 -0.305 1.791
N -2.494 -0.116 0.242
H -0.417 -1.161 -1.058
H 0.482 -2.881 1.099
SMILES: CCO[C@H]1CNCc2cnccc21